Geometry (computed, isolated molecules, Å, at the energy minimum)

18
C8H6N2O2
C 1.68 -2.67 1.17
N -1.49 1.36 -1.59
C -0.19 0.17 -0.20
O 0.35 -2.12 -0.54
H 1.59 -0.61 2.09
C -0.28 1.44 0.33
C 0.50 -1.02 0.24
H 2.31 -3.24 1.83
N -0.93 0.18 -1.34
C 1.08 -3.12 0.04
O -1.24 4.30 0.34
C -1.55 3.53 -0.54
C 1.30 -1.30 1.31
H -1.07 -0.60 -1.96
H 0.17 1.82 1.22
H -2.19 3.83 -1.38
H 1.06 -4.07 -0.46
C -1.10 2.13 -0.58
SMILES: O=Cc1cc(-c2ccco2)[nH]n1